Torsional profiles (calculated, gas phase, the rest relaxed at each angle, atoms numbered as in the SMILES, hydrogens last, ±0.1 kcal/mol):

**O=C(Br)[C@@H]1CO1**

O1-C2-C4-C5 angle (degrees)	energy (kcal/mol)
-120	0.3
-60	3.7
0	2.2
60	0.6
120	4.0
180	2.2

**C=CCC(F)F**

C2-C3-C4-F5 angle (degrees)	energy (kcal/mol)
-120	3.5
-60	0.0
0	4.4
60	0.0
120	3.5
180	0.7

**C=C=Cc1ccncc1**

C2-C3-C4-C5 angle (degrees)	energy (kcal/mol)
-120	3.1
-60	3.1
0	0.0
60	3.1
120	3.1
180	0.0

**BCF**

H4-B1-C2-F3 angle (degrees)	energy (kcal/mol)
-120	5.2
-60	5.2
0	0.0
60	5.2
120	5.2
180	0.0